# Vibrations (computed, isolated molecules, harmonic)

## C#Cc1cccc(/C=C/C[N+](=O)[O-])c1, C11H9NO2

Frequencies (harmonic, cm-1): 17, 21, 57, 81, 106, 139, 162, 239, 287, 325, 362, 397, 464, 469, 484, 534, 595, 609, 630, 661, 665, 696, 740, 758, 805, 848, 914, 918, 930, 941, 992, 995, 1002, 1015, 1112, 1130, 1182, 1192, 1216, 1265, 1306, 1314, 1339, 1349, 1362, 1407, 1453, 1482, 1524, 1615, 1626, 1646, 1709, 2167, 3085, 3146, 3171, 3187, 3188, 3196, 3202, 3213, 3462
Zero-point energy: 108.8 kcal/mol
Entropy at 298.15 K (vibrations below 60 cm^-1 counted as 60): 476.4 J/(mol K)
Rotational constants (GHz): 1.945, 0.250, 0.228

## C#Cc1cccc(/C=C\C[N+](=O)[O-])c1, C11H9NO2

Frequencies (harmonic, cm-1): 27, 33, 67, 106, 124, 137, 174, 230, 293, 363, 410, 452, 467, 483, 489, 528, 584, 629, 638, 664, 676, 706, 736, 760, 806, 826, 908, 924, 934, 952, 986, 1004, 1012, 1014, 1079, 1119, 1171, 1195, 1217, 1254, 1270, 1319, 1341, 1348, 1400, 1428, 1460, 1488, 1520, 1613, 1623, 1645, 1699, 2168, 3105, 3153, 3180, 3188, 3190, 3193, 3202, 3212, 3462
Zero-point energy: 109.2 kcal/mol
Entropy at 298.15 K (vibrations below 60 cm^-1 counted as 60): 467.2 J/(mol K)
Rotational constants (GHz): 2.063, 0.306, 0.275

## C#Cc1cccc(/C=C/Cc2ccccc2)c1, C17H14

Frequencies (harmonic, cm-1): 14, 28, 45, 78, 87, 135, 156, 170, 210, 274, 335, 362, 392, 402, 411, 462, 469, 503, 536, 577, 599, 623, 629, 658, 664, 699, 712, 748, 771, 779, 824, 827, 860, 913, 928, 930, 957, 970, 987, 994, 1000, 1004, 1005, 1016, 1022, 1051, 1099, 1111, 1172, 1172, 1186, 1198, 1203, 1233, 1248, 1290, 1315, 1334, 1340, 1348, 1362, 1380, 1461, 1482, 1488, 1514, 1534, 1621, 1633, 1647, 1655, 1706, 2164, 3022, 3056, 3146, 3155, 3170, 3171, 3177, 3186, 3195, 3195, 3196, 3207, 3210, 3463
Zero-point energy: 157.6 kcal/mol
Entropy at 298.15 K (vibrations below 60 cm^-1 counted as 60): 511.5 J/(mol K)
Rotational constants (GHz): 1.196, 0.190, 0.175

## C#Cc1cccc(/C=C\Cc2ccccc2)c1, C17H14

Frequencies (harmonic, cm-1): 22, 22, 46, 92, 116, 137, 166, 187, 241, 278, 363, 388, 405, 412, 453, 469, 475, 480, 528, 562, 620, 627, 628, 660, 671, 710, 710, 737, 751, 764, 818, 834, 863, 904, 916, 924, 942, 962, 991, 1000, 1002, 1007, 1014, 1018, 1050, 1055, 1101, 1115, 1170, 1172, 1190, 1201, 1212, 1214, 1257, 1276, 1296, 1320, 1342, 1344, 1368, 1423, 1458, 1486, 1491, 1520, 1532, 1622, 1631, 1643, 1652, 1696, 2166, 3035, 3076, 3142, 3162, 3168, 3175, 3185, 3186, 3186, 3194, 3199, 3206, 3210, 3463
Zero-point energy: 158.0 kcal/mol
Entropy at 298.15 K (vibrations below 60 cm^-1 counted as 60): 502.6 J/(mol K)
Rotational constants (GHz): 1.390, 0.196, 0.186